**Calculated vibrations of CCO[C@H]1CCC[C@@H](C#N)C1, C9H15NO (isolated molecules, harmonic)**

Frequencies (harmonic, cm-1): 38, 73, 101, 111, 149, 215, 244, 256, 305, 332, 366, 385, 471, 477, 534, 554, 575, 798, 824, 856, 883, 907, 911, 947, 961, 1019, 1056, 1082, 1087, 1117, 1142, 1151, 1164, 1186, 1191, 1240, 1272, 1287, 1301, 1314, 1331, 1345, 1359, 1384, 1387, 1399, 1403, 1413, 1445, 1490, 1492, 1494, 1498, 1509, 1512, 1533, 2290, 2955, 2990, 3025, 3030, 3031, 3040, 3044, 3051, 3051, 3090, 3098, 3101, 3107, 3131, 3137
Zero-point energy: 604.4 kJ/mol
Entropy at 298.15 K (vibrations below 60 cm^-1 counted as 60): 440.2 J/(mol K)
Rotational constants (GHz): 1.775, 0.609, 0.475